Calculated conformers (gas phase, atoms numbered as in the SMILES, hydrogens last, machine-learned potential, ±0.4 kJ/mol)

**COCCC(=S)OCc1ccc(Cl)cc1**

| conformer | shape | energy above the lowest (kJ/mol) |
| --- | --- | --- |
| 1 | C1-O2-C3-C4 -177°; O2-C3-C4-C5 60°; C3-C4-C5-S6 72°; C4-C5-O7-C8 174°; C5-O7-C8-C9 -169° | 0.00 |
| 2 | C1-O2-C3-C4 -176°; O2-C3-C4-C5 59°; C3-C4-C5-S6 -140°; C4-C5-O7-C8 -177°; C5-O7-C8-C9 168° | 1.69 |
| 3 | C1-O2-C3-C4 178°; O2-C3-C4-C5 -57°; C3-C4-C5-S6 126°; C4-C5-O7-C8 172°; C5-O7-C8-C9 -78° | 1.95 |
| 4 | C1-O2-C3-C4 175°; O2-C3-C4-C5 -60°; C3-C4-C5-S6 138°; C4-C5-O7-C8 179°; C5-O7-C8-C9 -173° | 2.18 |
| 5 | C1-O2-C3-C4 -179°; O2-C3-C4-C5 -176°; C3-C4-C5-S6 -90°; C4-C5-O7-C8 -171°; C5-O7-C8-C9 82° | 2.91 |

**COCCOC(=S)CCC(C)=O**

| conformer | shape | energy above the lowest (kJ/mol) |
| --- | --- | --- |
| 1 | C1-O2-C3-C4 -171°; O2-C3-C4-O5 68°; C3-C4-O5-C6 84°; C4-O5-C6-S7 11°; O5-C6-C8-C9 28° | 0.00 |
| 2 | C1-O2-C3-C4 179°; O2-C3-C4-O5 -70°; C3-C4-O5-C6 179°; C4-O5-C6-S7 2°; O5-C6-C8-C9 78° | 7.46 |
| 3 | C1-O2-C3-C4 -60°; O2-C3-C4-O5 -47°; C3-C4-O5-C6 -82°; C4-O5-C6-S7 -6°; O5-C6-C8-C9 -74° | 10.40 |
| 4 | C1-O2-C3-C4 -76°; O2-C3-C4-O5 -65°; C3-C4-O5-C6 170°; C4-O5-C6-S7 2°; O5-C6-C8-C9 67° | 12.46 |
| 5 | C1-O2-C3-C4 70°; O2-C3-C4-O5 -84°; C3-C4-O5-C6 -178°; C4-O5-C6-S7 1°; O5-C6-C8-C9 24° | 12.81 |

**COCCOC(=S)CCCl**

| conformer | shape | energy above the lowest (kJ/mol) |
| --- | --- | --- |
| 1 | C1-O2-C3-C4 -176°; O2-C3-C4-O5 70°; C3-C4-O5-C6 179°; C4-O5-C6-S7 0°; O5-C6-C8-C9 121° | 0.00 |
| 2 | C1-O2-C3-C4 -168°; O2-C3-C4-O5 69°; C3-C4-O5-C6 83°; C4-O5-C6-S7 5°; O5-C6-C8-C9 115° | 0.30 |
| 3 | C1-O2-C3-C4 178°; O2-C3-C4-O5 -70°; C3-C4-O5-C6 175°; C4-O5-C6-S7 2°; O5-C6-C8-C9 74° | 1.12 |
| 4 | C1-O2-C3-C4 179°; O2-C3-C4-O5 -70°; C3-C4-O5-C6 -178°; C4-O5-C6-S7 -1°; O5-C6-C8-C9 -45° | 1.18 |
| 5 | C1-O2-C3-C4 178°; O2-C3-C4-O5 -68°; C3-C4-O5-C6 -85°; C4-O5-C6-S7 1°; O5-C6-C8-C9 48° | 3.03 |

**COCCOC(=S)COC(F)(F)F**

| conformer | shape | energy above the lowest (kJ/mol) |
| --- | --- | --- |
| 1 | C1-O2-C3-C4 178°; O2-C3-C4-O5 -72°; C3-C4-O5-C6 179°; C4-O5-C6-S7 -2°; O5-C6-C8-O9 -26° | 0.00 |
| 2 | C1-O2-C3-C4 -76°; O2-C3-C4-O5 79°; C3-C4-O5-C6 177°; C4-O5-C6-S7 -2°; O5-C6-C8-O9 -27° | 2.98 |
| 3 | C1-O2-C3-C4 -78°; O2-C3-C4-O5 82°; C3-C4-O5-C6 88°; C4-O5-C6-S7 3°; O5-C6-C8-O9 37° | 4.99 |
| 4 | C1-O2-C3-C4 -177°; O2-C3-C4-O5 71°; C3-C4-O5-C6 176°; C4-O5-C6-S7 1°; O5-C6-C8-O9 107° | 7.76 |

**COCCOC(=S)C[SiH3]**

| conformer | shape | energy above the lowest (kJ/mol) |
| --- | --- | --- |
| 1 | C1-O2-C3-C4 -172°; O2-C3-C4-O5 67°; C3-C4-O5-C6 84°; C4-O5-C6-S7 4°; O5-C6-C8-Si9 87° | 0.00 |
| 2 | C1-O2-C3-C4 179°; O2-C3-C4-O5 -70°; C3-C4-O5-C6 178°; C4-O5-C6-S7 2°; O5-C6-C8-Si9 91° | 0.02 |
| 3 | C1-O2-C3-C4 -178°; O2-C3-C4-O5 70°; C3-C4-O5-C6 177°; C4-O5-C6-S7 -1°; O5-C6-C8-Si9 87° | 0.12 |
| 4 | C1-O2-C3-C4 178°; O2-C3-C4-O5 -69°; C3-C4-O5-C6 -86°; C4-O5-C6-S7 0°; O5-C6-C8-Si9 87° | 1.24 |
| 5 | C1-O2-C3-C4 -180°; O2-C3-C4-O5 180°; C3-C4-O5-C6 -179°; C4-O5-C6-S7 -1°; O5-C6-C8-Si9 -91° | 2.38 |

**COCCOC(C)=S**

| conformer | shape | energy above the lowest (kJ/mol) |
| --- | --- | --- |
| 1 | C1-O2-C3-C4 -177°; O2-C3-C4-O5 70°; C3-C4-O5-C6 -178°; C4-O5-C6-C7 179° | 0.00 |
| 2 | C1-O2-C3-C4 176°; O2-C3-C4-O5 -68°; C3-C4-O5-C6 -84°; C4-O5-C6-C7 -179° | 1.49 |
| 3 | C1-O2-C3-C4 179°; O2-C3-C4-O5 179°; C3-C4-O5-C6 178°; C4-O5-C6-C7 179° | 2.27 |
| 4 | C1-O2-C3-C4 177°; O2-C3-C4-O5 175°; C3-C4-O5-C6 87°; C4-O5-C6-C7 -178° | 4.12 |
| 5 | C1-O2-C3-C4 75°; O2-C3-C4-O5 67°; C3-C4-O5-C6 -173°; C4-O5-C6-C7 -180° | 4.74 |